## Computed binding of pairs of molecules (isolated molecules, best geometry found, against the relaxed molecules far apart, ±0.1 kcal/mol)

pair: binding energy (kcal/mol); closest contact
C=COCC with CNC: 2.2; O···H 2.27 Å
FC(F)CCl with CO: 4.8; H···O 2.51 Å